## Computed weakest bonds of unstable molecules (gas phase, 298.15 K, machine-learned potential, ±2 kJ/mol)

molecule               weakest bond  bond dissociation enthalpy (kJ/mol)
COOC=CCF               O-O           64.5
CSCC=CN[N+](=O)[O-]    N-N           146.2
C=CCC(C)O[N+](=O)[O-]  N-O           178.4